Reaction enthalpies from bond strengths (computed, gas phase, 298.15 K, bond dissociation enthalpies in kJ/mol, from a machine-learned potential, ±2 kJ/mol)

NCc1cncc(CO)c1 + hydrogen ([H][H]) -> Cc1cncc(CN)c1 + water (O): ΔH -98 kJ/mol
  broken: C-O in NCc1cncc(CO)c1 339, H-H in hydrogen ([H][H]) 435
  formed: C-H in Cc1cncc(CN)c1 376, O-H in water (O) 496

Cn1cccc1 + bromine (BrBr) -> hydrogen bromide (Br) + Cn1ccc(Br)c1: ΔH -39 kJ/mol
  broken: H-C in Cn1cccc1 499, Br-Br in bromine (BrBr) 192
  formed: H-Br in hydrogen bromide (Br) 365, C-Br in Cn1ccc(Br)c1 365

C=CCOC(=O)Cc1ccc(Cl)cc1 + ammonia (N) -> C=CCOC(N)=O + Cc1ccc(Cl)cc1: ΔH -23 kJ/mol
  broken: C-C in C=CCOC(=O)Cc1ccc(Cl)cc1 338, N-H in ammonia (N) 449
  formed: C-N in C=CCOC(N)=O 436, C-H in Cc1ccc(Cl)cc1 374